Computed reaction enthalpies from bond strengths (gas phase, 298.15 K, bond dissociation enthalpies in kJ/mol, ±2 kJ/mol):

NCC1CC(=O)N(O)C1 + S (hydrogen sulfide) → NCC1CC(=O)N(S)C1 + O (water); broken N-O in NCC1CC(=O)N(O)C1 291, S-H in S (hydrogen sulfide) 380; formed N-S in NCC1CC(=O)N(S)C1 292, O-H in O (water) 496; ΔH 671 - 788 = -117 kJ/mol

NCC1CC(=O)N(S)C1 + S (hydrogen sulfide) → O=C1CC(S)CN1S + CN (methylamine); broken C-C in NCC1CC(=O)N(S)C1 335, S-H in S (hydrogen sulfide) 380; formed C-S in O=C1CC(S)CN1S 302, C-H in CN (methylamine) 388; ΔH 715 - 690 = 25 kJ/mol

NCC1CC(=O)N(c2ccccc2)C1 + CCl (chloromethane) → CN1CC(CN)CC1=O + Clc1ccccc1 (chlorobenzene); broken N-C in NCC1CC(=O)N(c2ccccc2)C1 456, C-Cl in CCl (chloromethane) 350; formed N-C in CN1CC(CN)CC1=O 394, C-Cl in Clc1ccccc1 (chlorobenzene) 405; ΔH 806 - 799 = 7 kJ/mol

NCC1CNC(=O)C1 + O (water) → NCC1CC(=O)N(O)C1 + [H][H] (hydrogen); broken N-H in NCC1CNC(=O)C1 452, O-H in O (water) 496; formed N-O in NCC1CC(=O)N(O)C1 291, H-H in [H][H] (hydrogen) 435; ΔH 948 - 726 = 222 kJ/mol